Geometry (computed, gas phase, Å, at the energy minimum):

22
C5H14OSSi
O 0.729 -0.878 -0.795
H 1.643 0.612 1.664
H -1.208 -1.545 -1.021
C -0.405 1.771 -0.478
H -3.013 1.658 -1.362
H 1.178 -3.368 -0.277
H -0.863 -0.744 0.522
H 3.279 -0.074 1.810
C -2.644 0.726 -0.937
C 2.265 -0.099 2.200
H 2.280 0.161 3.255
Si 1.643 -1.990 -0.026
H -0.727 2.718 -0.908
H -0.617 1.802 0.593
H -2.898 0.721 0.125
H -0.911 0.598 -2.196
S 1.574 -1.782 2.076
C -0.665 -0.717 -0.556
H -3.176 -0.096 -1.415
H 3.003 -1.758 -0.533
C -1.138 0.605 -1.127
H 0.671 1.680 -0.614
SMILES: CS[SiH2]OCC(C)C

16
C3H9FOSSi
S -0.096 1.408 1.870
H 0.003 -1.407 0.817
C -0.448 -1.887 -1.206
C 0.527 -1.479 -0.140
O 1.116 -0.242 -0.491
H 2.595 0.524 1.484
H 1.300 -2.247 -0.058
H -2.197 2.270 1.174
F -1.554 -1.048 -1.182
Si 1.502 0.932 0.581
H -0.931 2.766 0.039
H 1.882 2.071 -0.266
H -0.798 -2.904 -1.034
H -1.587 1.110 -0.022
C -1.320 1.939 0.626
H 0.005 -1.806 -2.192
SMILES: CS[SiH2]OCCF

25
C8H13NOSSi
H 0.367 -1.386 -0.630
H 1.393 2.773 0.540
C -2.188 0.127 0.344
H 3.760 -0.168 -1.787
H 0.235 -2.572 -1.947
H 0.693 2.507 -1.060
Si 2.556 0.656 -1.971
H -1.422 1.476 -1.128
C 0.012 1.135 0.427
C 1.079 2.006 -0.168
N -2.926 -1.364 2.110
C -1.938 -0.568 1.528
S 0.974 -0.476 -2.793
C 0.256 0.440 1.611
H -3.611 -1.717 1.464
H 1.214 0.549 2.103
H -0.496 -0.929 3.080
H -3.141 0.008 -0.154
C 0.844 -1.778 -1.524
C -0.701 -0.401 2.157
O 2.249 1.246 -0.479
H 2.759 1.737 -2.954
H 1.826 -2.175 -1.282
C -1.220 0.964 -0.196
H -2.574 -2.092 2.708
SMILES: CS[SiH2]OCc1ccc(N)cc1

15
C3H8F2OSi
H -2.730 -0.881 0.183
H -2.202 0.940 -2.114
C -1.491 1.053 -1.294
C 0.889 -0.826 1.116
C 1.854 0.263 0.723
O -0.431 -0.363 1.013
F 1.718 0.536 -0.604
H 1.707 1.191 1.272
H 1.076 -1.691 0.473
Si -1.393 -0.517 -0.319
F 3.123 -0.171 0.918
H -0.522 1.318 -1.712
H -1.834 1.875 -0.665
H -0.849 -1.620 -1.140
H 1.086 -1.106 2.150
SMILES: C[SiH2]OCC(F)F

15
C3H9ClOSi
H 1.266 -0.650 -1.882
H 1.296 -1.259 0.935
H 1.302 0.419 1.502
O -0.182 -0.046 0.131
C -0.999 0.836 -2.414
H -0.859 0.034 2.666
H 1.307 1.612 -1.111
H -0.863 -1.647 2.097
C 0.659 -0.414 1.207
Cl 0.762 -1.277 3.756
H -1.600 1.636 -1.986
H -0.649 1.160 -3.394
C -0.237 -0.801 2.361
H -1.636 -0.037 -2.551
Si 0.433 0.435 -1.317
SMILES: C[SiH2]OCCCl

20
C4H13OPSi
Si -0.599 2.045 -0.535
H -2.912 1.268 -0.821
O -0.033 0.576 -0.067
H -2.596 2.708 -1.792
H 0.502 -1.746 -1.059
H -0.824 -1.567 1.145
P 1.610 -1.286 1.079
H 2.271 -1.676 -1.225
C 1.450 -2.018 -0.596
H 1.516 -3.102 -0.517
C -2.176 1.759 -1.456
H 0.408 2.719 -1.387
C 0.010 -1.822 1.797
H 1.104 1.013 1.614
H -2.006 1.134 -2.332
H 2.012 0.884 0.105
C 1.176 0.460 0.671
H -0.816 2.898 0.657
H -0.132 -1.348 2.768
H 0.034 -2.900 1.951
SMILES: C[SiH2]OCP(C)C